**Calculated deprotonation enthalpies (gas phase, 298.15 K, from a machine-learned potential, ±0.5 kcal/mol)**

O=C(O)C1CCCCS1

ion formed,atom,deprotonation enthalpy (kcal/mol)
O=C([O-])C1CCCCS1,O,338.3
O=C(O)[C-]1CCCCS1,C,356.6

C[Si](C)(C)OC(=O)CC(=O)O

ion formed,atom,deprotonation enthalpy (kcal/mol)
C[Si](C)(C)OC(=O)[CH-]C(=O)O,C,331.5
C[Si](C)(C)OC(=O)CC(=O)[O-],O,334.6

CC(=O)SCc1ccc(F)cc1

ion formed,atom,deprotonation enthalpy (kcal/mol)
[CH2-]C(=O)SCc1ccc(F)cc1,C,355.4

CSc1nc2ccc(Cl)cc2[nH]1

ion formed,atom,deprotonation enthalpy (kcal/mol)
CSc1nc2ccc(Cl)cc2[n-]1,N,331.8

C=CC1CCCCC1C(=O)O

ion formed,atom,deprotonation enthalpy (kcal/mol)
C=CC1CCCCC1C(=O)[O-],O,342.9
C=CC1CCCC[C-]1C(=O)O,C,367.1

NCNC(=O)C(N)CO

ion formed,atom,deprotonation enthalpy (kcal/mol)
NC[N-]C(=O)C(N)CO,N,347.4
NCNC(=O)C(N)C[O-],O,362.8
[NH-]C(CO)C(=O)NCN,N,367.0
NCNC(=O)[C-](N)CO,C,367.7
[NH-]CNC(=O)C(N)CO,N,379.8

OCc1cc2cccc(-c3ccccc3)c2[nH]1

ion formed,atom,deprotonation enthalpy (kcal/mol)
OCc1cc2cccc(-c3ccccc3)c2[n-]1,N,339.7
[O-]Cc1cc2cccc(-c3ccccc3)c2[nH]1,O,357.6

OC1C=C(c2cccs2)C1

ion formed,atom,deprotonation enthalpy (kcal/mol)
[O-]C1C=C(c2cccs2)C1,O,367.4

N#CC1CCC(O)C1

ion formed,atom,deprotonation enthalpy (kcal/mol)
N#CC1CCC([O-])C1,O,362.0
N#C[C-]1CCC(O)C1,C,370.1